**Computed conformers (isolated molecules, atoms numbered as in the SMILES, hydrogens last, ±0.4 kJ/mol)**

COCNC(=O)NSC:

conformer: shape | energy above the lowest (kJ/mol)
- 1: C1-O2-C3-N4 -70°; O2-C3-N4-C5 96°; C3-N4-C5-O6 10°; N4-C5-N7-S8 -7°; C5-N7-S8-C9 -81° | 0.0
- 2: C1-O2-C3-N4 70°; O2-C3-N4-C5 -100°; C3-N4-C5-O6 -4°; N4-C5-N7-S8 -11°; C5-N7-S8-C9 -80° | 0.1
- 3: C1-O2-C3-N4 67°; O2-C3-N4-C5 74°; C3-N4-C5-O6 162°; N4-C5-N7-S8 179°; C5-N7-S8-C9 70°; hydrogen bond N7-H···O2 2.17 Å | 12.2

19
COCNC(=O)NSC conformer 1, 0.0 kJ/mol
C 3.0028 -0.1491 0.2237
O 2.4293 -0.6174 -0.9848
C 1.2909 0.1072 -1.3641
N 0.1487 -0.1219 -0.5186
C -0.1450 0.7193 0.5129
O 0.3926 1.7931 0.7043
N -1.1458 0.2753 1.3718
S -2.1092 -1.0789 1.1704
C -3.3688 -0.4904 0.0236
H 3.9199 -0.7103 0.3724
H 2.3377 -0.3153 1.0729
H 3.2251 0.9179 0.1608
H 1.4834 1.1806 -1.3522
H 1.0559 -0.2266 -2.3707
H -0.2488 -1.0471 -0.4857
H -1.3876 0.9527 2.0763
H -3.9635 0.2981 0.4767
H -2.9106 -0.1409 -0.8983
H -4.0071 -1.3464 -0.1916

19
COCNC(=O)NSC conformer 2, 0.1 kJ/mol
C 0.1938 -1.3866 1.9966
O 0.0018 -2.2359 0.8801
C -1.0427 -1.8041 0.0480
N -0.7405 -0.5989 -0.6730
C -1.2046 0.6140 -0.2695
O -1.9589 0.7878 0.6685
N -0.7684 1.6966 -1.0290
S 0.4459 1.6749 -2.1814
C 1.9373 1.7504 -1.1712
H 0.9689 -1.8400 2.6065
H -0.7265 -1.2894 2.5763
H 0.5138 -0.3885 1.6896
H -1.2042 -2.6114 -0.6606
H -1.9489 -1.6132 0.6242
H -0.1153 -0.6288 -1.4610
H -1.0903 2.5810 -0.6711
H 2.7772 1.7129 -1.8640
H 1.9733 2.6812 -0.6114
H 1.9882 0.8978 -0.4977

19
COCNC(=O)NSC conformer 3, 12.2 kJ/mol
C 1.2827 -1.2226 1.9898
O 1.4976 0.0439 1.3926
C 2.0076 -0.0512 0.0827
N 1.0740 -0.6239 -0.8456
C -0.0269 0.0456 -1.3398
O -0.6103 -0.3083 -2.3413
N -0.3967 1.1298 -0.5656
S -1.6979 2.1085 -0.9915
C -3.0955 1.0133 -0.7100
H 0.9037 -1.0392 2.9896
H 2.2213 -1.7794 2.0546
H 0.5568 -1.8084 1.4246
H 2.9076 -0.6699 0.0663
H 2.2595 0.9715 -0.1916
H 1.3538 -1.4051 -1.4102
H -0.0808 1.1415 0.3930
H -3.1508 0.7113 0.3328
H -3.0231 0.1504 -1.3659
H -3.9826 1.5922 -0.9642

COCNC(=O)N[Si](C)(C)C:

- 1: C1-O2-C3-N4 -65°; O2-C3-N4-C5 -73°; C3-N4-C5-O6 -161°; N4-C5-N7-Si8 179°; C5-N7-Si8-C9 62°; hydrogen bond N7-H···O2 2.20 Å | 0.0
- 2: C1-O2-C3-N4 71°; O2-C3-N4-C5 -96°; C3-N4-C5-O6 -9°; N4-C5-N7-Si8 178°; C5-N7-Si8-C9 -60° | 0.6
- 3: C1-O2-C3-N4 174°; O2-C3-N4-C5 -83°; C3-N4-C5-O6 -18°; N4-C5-N7-Si8 178°; C5-N7-Si8-C9 -62° | 7.5
- 4: C1-O2-C3-N4 179°; O2-C3-N4-C5 -74°; C3-N4-C5-O6 -167°; N4-C5-N7-Si8 -180°; C5-N7-Si8-C9 -179°; hydrogen bond N7-H···O2 2.24 Å | 8.1
- 5: C1-O2-C3-N4 71°; O2-C3-N4-C5 -95°; C3-N4-C5-O6 -9°; N4-C5-N7-Si8 18°; C5-N7-Si8-C9 -65° | 10.2

COCNC(=O)Nc1ccc(C(F)(F)F)cc1:

- 1: C1-O2-C3-N4 -67°; O2-C3-N4-C5 -73°; C3-N4-C5-O6 -158°; N4-C5-N7-C8 -179°; C5-N7-C8-C9 10°; hydrogen bond N7-H···O2 2.08 Å | 0.0
- 2: C1-O2-C3-N4 72°; O2-C3-N4-C5 -96°; C3-N4-C5-O6 -9°; N4-C5-N7-C8 178°; C5-N7-C8-C9 6° | 6.0
- 3: C1-O2-C3-N4 178°; O2-C3-N4-C5 -73°; C3-N4-C5-O6 -162°; N4-C5-N7-C8 -179°; C5-N7-C8-C9 17°; hydrogen bond N7-H···O2 2.08 Å | 7.8
- 4: C1-O2-C3-N4 72°; O2-C3-N4-C5 -95°; C3-N4-C5-O6 -8°; N4-C5-N7-C8 5°; C5-N7-C8-C9 -142° | 10.7